Calculated tautomeric equilibria (gas phase, 298.15 K, ±0.6 kcal/mol)

| tautomer A | tautomer B | ΔH (A to B) (kcal/mol) | ΔG (A to B) (kcal/mol) |
| --- | --- | --- | --- |
| C#CCCC(COC(C)=O)NC(C)=O | C#CCCC(COC(C)=O)N=C(C)O | 12.9 | 14.4 |
| C#CCCC(COC(C)=O)NC(C)=O | C#CCCC(COC(C)=O)NC(=C)O | 24.3 | 25.5 |
| C#CCCC(COC(C)=O)NC(C)=O | C#CCCC(COC(=C)O)NC(=C)O | 51.6 | 53.1 |
| C#CCCC(COC(C)=O)NC(C)=O | C#CCCC(COC(=C)O)N=C(C)O | 39.1 | 40.8 |